**Conformers, computed (isolated molecules, atoms numbered as in the SMILES, hydrogens last, from a machine-learned potential, ±0.4 kJ/mol)**

Nc1ccc(/C=C/C=C\C=C/CF)cc1

conformer	shape	ΔE (kJ/mol)
1	H16-N1-C2-C3 -158°; C4-C5-C6-C7 1°; C6-C7-C8-C9 -179°; C8-C9-C10-C11 177°; C10-C11-C12-F13 130°	0.0
2	H16-N1-C2-C3 26°; C4-C5-C6-C7 -176°; C6-C7-C8-C9 -175°; C8-C9-C10-C11 51°; C10-C11-C12-F13 135°	5.4
3	H16-N1-C2-C3 -24°; C4-C5-C6-C7 -179°; C6-C7-C8-C9 -175°; C8-C9-C10-C11 50°; C10-C11-C12-F13 135°	5.5
4	H16-N1-C2-C3 26°; C4-C5-C6-C7 -176°; C6-C7-C8-C9 -179°; C8-C9-C10-C11 179°; C10-C11-C12-F13 16°	5.7

Nc1ccc(/C=C/C=C\C=C\CF)cc1

conformer	shape	ΔE (kJ/mol)
1	H16-N1-C2-C3 -156°; C4-C5-C6-C7 -179°; C6-C7-C8-C9 180°; C8-C9-C10-C11 179°; C10-C11-C12-F13 0°	0.0
2	H16-N1-C2-C3 -26°; C4-C5-C6-C7 1°; C6-C7-C8-C9 175°; C8-C9-C10-C11 -40°; C10-C11-C12-F13 -118°	11.0
3	H16-N1-C2-C3 -26°; C4-C5-C6-C7 -169°; C6-C7-C8-C9 39°; C8-C9-C10-C11 -173°; C10-C11-C12-F13 -119°	13.0
4	H16-N1-C2-C3 -157°; C4-C5-C6-C7 -11°; C6-C7-C8-C9 -39°; C8-C9-C10-C11 174°; C10-C11-C12-F13 -120°	13.5

Nc1ccc(/C=C/C=C/C=C\CO)cc1

conformer	shape	ΔE (kJ/mol)
1	H16-N1-C2-C3 -157°; C4-C5-C6-C7 176°; C6-C7-C8-C9 179°; C8-C9-C10-C11 179°; C10-C11-C12-O13 124°	0.0
2	H16-N1-C2-C3 -27°; C4-C5-C6-C7 -4°; C6-C7-C8-C9 179°; C8-C9-C10-C11 178°; C10-C11-C12-O13 63°	3.8
3	H16-N1-C2-C3 -26°; C4-C5-C6-C7 -179°; C6-C7-C8-C9 180°; C8-C9-C10-C11 179°; C10-C11-C12-O13 136°	5.1
4	H16-N1-C2-C3 -156°; C4-C5-C6-C7 178°; C6-C7-C8-C9 180°; C8-C9-C10-C11 -180°; C10-C11-C12-O13 0°	9.5
5	H16-N1-C2-C3 27°; C4-C5-C6-C7 -11°; C6-C7-C8-C9 -25°; C8-C9-C10-C11 -179°; C10-C11-C12-O13 -117°	13.9